## Calculated bond lengths and angles (gas phase, atoms numbered as in the SMILES, hydrogens last)

### CC(=O)c1cccc(NS(=O)(=O)[C@H]2CS[C@@H](OC(F)(F)F)C2)c1

{"bond": "C1-C2", "length_angstrom": 1.506}
{"bond": "C2=O3", "length_angstrom": 1.214}
{"bond": "C2-C4", "length_angstrom": 1.498}
{"bond": "C4:C5", "length_angstrom": 1.393}
{"bond": "C5:C6", "length_angstrom": 1.392}
{"bond": "C6:C7", "length_angstrom": 1.388}
{"bond": "C7:C8", "length_angstrom": 1.397}
{"bond": "C8-N9", "length_angstrom": 1.420}
{"bond": "N9-S10", "length_angstrom": 1.645}
{"bond": "S10=O11", "length_angstrom": 1.425}
{"bond": "S10=O12", "length_angstrom": 1.426}
{"bond": "S10-C13", "length_angstrom": 1.784}
{"bond": "C13-C14", "length_angstrom": 1.520}
{"bond": "C14-S15", "length_angstrom": 1.814}
{"bond": "S15-C16", "length_angstrom": 1.821}
{"bond": "C16-O17", "length_angstrom": 1.435}
{"bond": "O17-C18", "length_angstrom": 1.343}
{"bond": "C18-F19", "length_angstrom": 1.339}
{"bond": "C18-F20", "length_angstrom": 1.336}
{"bond": "C18-F21", "length_angstrom": 1.317}
{"bond": "C16-C22", "length_angstrom": 1.526}
{"bond": "C8:C23", "length_angstrom": 1.388}
{"bond": "C23:C4", "length_angstrom": 1.394}
{"bond": "C22-C13", "length_angstrom": 1.523}

{"angle": "C1-C2-O3", "value_degrees": 121.3}
{"angle": "C1-C2-C4", "value_degrees": 118.6}
{"angle": "O3-C2-C4", "value_degrees": 120.1}
{"angle": "C2-C4-C5", "value_degrees": 122.7}
{"angle": "C2-C4-C23", "value_degrees": 117.7}
{"angle": "C5-C4-C23", "value_degrees": 119.6}
{"angle": "C4-C5-C6", "value_degrees": 119.7}
{"angle": "C5-C6-C7", "value_degrees": 120.9}
{"angle": "C6-C7-C8", "value_degrees": 119.3}
{"angle": "C7-C8-N9", "value_degrees": 120.9}
{"angle": "C7-C8-C23", "value_degrees": 120.1}
{"angle": "N9-C8-C23", "value_degrees": 119.0}
{"angle": "C8-N9-S10", "value_degrees": 122.0}
{"angle": "N9-S10-O11", "value_degrees": 108.5}

### CC(=O)c1cccc(S(=O)(=O)Nc2nnn(CO)n2)c1C

{"bond": "C1-C2", "length_angstrom": 1.511}
{"bond": "C2=O3", "length_angstrom": 1.212}
{"bond": "C2-C4", "length_angstrom": 1.506}
{"bond": "C4:C5", "length_angstrom": 1.396}
{"bond": "C5:C6", "length_angstrom": 1.387}
{"bond": "C6:C7", "length_angstrom": 1.388}
{"bond": "C7:C8", "length_angstrom": 1.392}
{"bond": "C8-S9", "length_angstrom": 1.773}
{"bond": "S9=O10", "length_angstrom": 1.419}
{"bond": "S9=O11", "length_angstrom": 1.425}
{"bond": "S9-N12", "length_angstrom": 1.671}
{"bond": "N12-C13", "length_angstrom": 1.383}
{"bond": "C13:N14", "length_angstrom": 1.352}
{"bond": "N14:N15", "length_angstrom": 1.312}
{"bond": "N15:N16", "length_angstrom": 1.315}
{"bond": "N16-C17", "length_angstrom": 1.453}
{"bond": "C17-O18", "length_angstrom": 1.391}
{"bond": "N16:N19", "length_angstrom": 1.332}
{"bond": "C8:C20", "length_angstrom": 1.405}
{"bond": "C20-C21", "length_angstrom": 1.507}
{"bond": "C20:C4", "length_angstrom": 1.403}
{"bond": "N19:C13", "length_angstrom": 1.322}

{"angle": "C1-C2-O3", "value_degrees": 120.9}
{"angle": "C1-C2-C4", "value_degrees": 119.4}
{"angle": "O3-C2-C4", "value_degrees": 119.5}
{"angle": "C2-C4-C5", "value_degrees": 115.4}
{"angle": "C2-C4-C20", "value_degrees": 123.6}
{"angle": "C5-C4-C20", "value_degrees": 121.0}
{"angle": "C4-C5-C6", "value_degrees": 120.9}
{"angle": "C5-C6-C7", "value_degrees": 119.3}
{"angle": "C6-C7-C8", "value_degrees": 119.6}
{"angle": "C7-C8-S9", "value_degrees": 115.7}
{"angle": "C7-C8-C20", "value_degrees": 122.4}
{"angle": "S9-C8-C20", "value_degrees": 121.8}
{"angle": "C8-S9-O10", "value_degrees": 107.2}
{"angle": "C8-S9-O11", "value_degrees": 112.0}

### CC(=O)c1cccc(S[C@H](NO)c2cnn[nH]2)c1

{"bond": "C1-C2", "length_angstrom": 1.505}
{"bond": "C2=O3", "length_angstrom": 1.214}
{"bond": "C2-C4", "length_angstrom": 1.500}
{"bond": "C4:C5", "length_angstrom": 1.397}
{"bond": "C5:C6", "length_angstrom": 1.387}
{"bond": "C6:C7", "length_angstrom": 1.394}
{"bond": "C7:C8", "length_angstrom": 1.395}
{"bond": "C8-S9", "length_angstrom": 1.772}
{"bond": "S9-C10", "length_angstrom": 1.854}
{"bond": "C10-N11", "length_angstrom": 1.442}
{"bond": "N11-O12", "length_angstrom": 1.427}
{"bond": "C10-C13", "length_angstrom": 1.491}
{"bond": "C13:C14", "length_angstrom": 1.373}
{"bond": "C14:N15", "length_angstrom": 1.363}
{"bond": "N15:N16", "length_angstrom": 1.301}
{"bond": "N16:N17", "length_angstrom": 1.341}
{"bond": "C8:C18", "length_angstrom": 1.397}
{"bond": "C18:C4", "length_angstrom": 1.393}
{"bond": "N17:C13", "length_angstrom": 1.350}

{"angle": "C1-C2-O3", "value_degrees": 121.6}
{"angle": "C1-C2-C4", "value_degrees": 118.5}
{"angle": "O3-C2-C4", "value_degrees": 119.9}
{"angle": "C2-C4-C5", "value_degrees": 118.7}
{"angle": "C2-C4-C18", "value_degrees": 121.7}
{"angle": "C5-C4-C18", "value_degrees": 119.6}
{"angle": "C4-C5-C6", "value_degrees": 120.3}
{"angle": "C5-C6-C7", "value_degrees": 120.1}
{"angle": "C6-C7-C8", "value_degrees": 120.0}
{"angle": "C7-C8-S9", "value_degrees": 118.8}
{"angle": "C7-C8-C18", "value_degrees": 119.7}
{"angle": "S9-C8-C18", "value_degrees": 121.4}
{"angle": "C8-S9-C10", "value_degrees": 98.0}
{"angle": "S9-C10-N11", "value_degrees": 115.5}

### CC(=O)c1cccc2[nH]nc(/C=C/N(N)c3ccc(Br)cc3)c12

{"bond": "C1-C2", "length_angstrom": 1.510}
{"bond": "C2=O3", "length_angstrom": 1.216}
{"bond": "C2-C4", "length_angstrom": 1.492}
{"bond": "C4:C5", "length_angstrom": 1.387}
{"bond": "C5:C6", "length_angstrom": 1.407}
{"bond": "C6:C7", "length_angstrom": 1.376}
{"bond": "C7:C8", "length_angstrom": 1.400}
{"bond": "C8:N9", "length_angstrom": 1.353}
{"bond": "N9:N10", "length_angstrom": 1.350}
{"bond": "N10:C11", "length_angstrom": 1.328}
{"bond": "C11-C12", "length_angstrom": 1.456}
{"bond": "C12=C13", "length_angstrom": 1.346}
{"bond": "C13-N14", "length_angstrom": 1.375}
{"bond": "N14-N15", "length_angstrom": 1.401}
{"bond": "N14-C16", "length_angstrom": 1.399}
{"bond": "C16:C17", "length_angstrom": 1.399}
{"bond": "C17:C18", "length_angstrom": 1.390}
{"bond": "C18:C19", "length_angstrom": 1.386}
{"bond": "C19-Br20", "length_angstrom": 1.890}
{"bond": "C19:C21", "length_angstrom": 1.388}
{"bond": "C21:C22", "length_angstrom": 1.387}
{"bond": "C11:C23", "length_angstrom": 1.443}
{"bond": "C23:C4", "length_angstrom": 1.419}
{"bond": "C23:C8", "length_angstrom": 1.411}
{"bond": "C22:C16", "length_angstrom": 1.399}

{"angle": "C1-C2-O3", "value_degrees": 120.2}
{"angle": "C1-C2-C4", "value_degrees": 118.3}
{"angle": "O3-C2-C4", "value_degrees": 121.5}
{"angle": "C2-C4-C5", "value_degrees": 118.4}
{"angle": "C2-C4-C23", "value_degrees": 123.5}
{"angle": "C5-C4-C23", "value_degrees": 118.0}
{"angle": "C4-C5-C6", "value_degrees": 122.4}
{"angle": "C5-C6-C7", "value_degrees": 120.8}
{"angle": "C6-C7-C8", "value_degrees": 117.0}
{"angle": "C7-C8-N9", "value_degrees": 129.6}
{"angle": "C7-C8-C23", "value_degrees": 123.8}
{"angle": "N9-C8-C23", "value_degrees": 106.5}
{"angle": "C8-N9-N10", "value_degrees": 112.4}
{"angle": "N9-N10-C11", "value_degrees": 106.9}

### CC(=O)c1cccc2[nH]nc(/C=C\N(N)c3ccc(Br)cc3)c12

{"bond": "C1-C2", "length_angstrom": 1.505}
{"bond": "C2=O3", "length_angstrom": 1.220}
{"bond": "C2-C4", "length_angstrom": 1.494}
{"bond": "C4:C5", "length_angstrom": 1.384}
{"bond": "C5:C6", "length_angstrom": 1.408}
{"bond": "C6:C7", "length_angstrom": 1.377}
{"bond": "C7:C8", "length_angstrom": 1.400}
{"bond": "C8:N9", "length_angstrom": 1.358}
{"bond": "N9:N10", "length_angstrom": 1.347}
{"bond": "N10:C11", "length_angstrom": 1.328}
{"bond": "C11-C12", "length_angstrom": 1.459}
{"bond": "C12=C13", "length_angstrom": 1.344}
{"bond": "C13-N14", "length_angstrom": 1.392}
{"bond": "N14-N15", "length_angstrom": 1.410}
{"bond": "N14-C16", "length_angstrom": 1.409}
{"bond": "C16:C17", "length_angstrom": 1.397}
{"bond": "C17:C18", "length_angstrom": 1.389}
{"bond": "C18:C19", "length_angstrom": 1.387}
{"bond": "C19-Br20", "length_angstrom": 1.890}
{"bond": "C19:C21", "length_angstrom": 1.388}
{"bond": "C21:C22", "length_angstrom": 1.387}
{"bond": "C11:C23", "length_angstrom": 1.439}
{"bond": "C23:C4", "length_angstrom": 1.415}
{"bond": "C23:C8", "length_angstrom": 1.408}
{"bond": "C22:C16", "length_angstrom": 1.399}

{"angle": "C1-C2-O3", "value_degrees": 120.8}
{"angle": "C1-C2-C4", "value_degrees": 118.2}
{"angle": "O3-C2-C4", "value_degrees": 120.6}
{"angle": "C2-C4-C5", "value_degrees": 116.6}
{"angle": "C2-C4-C23", "value_degrees": 125.1}
{"angle": "C5-C4-C23", "value_degrees": 118.2}
{"angle": "C4-C5-C6", "value_degrees": 122.0}
{"angle": "C5-C6-C7", "value_degrees": 121.1}
{"angle": "C6-C7-C8", "value_degrees": 116.9}
{"angle": "C7-C8-N9", "value_degrees": 130.2}
{"angle": "C7-C8-C23", "value_degrees": 123.5}
{"angle": "N9-C8-C23", "value_degrees": 106.3}
{"angle": "C8-N9-N10", "value_degrees": 112.5}
{"angle": "N9-N10-C11", "value_degrees": 106.7}

### CC(=O)c1cccc2c1[C@H](N(C)Cc1ncccn1)CS2

{"bond": "C1-C2", "length_angstrom": 1.502}
{"bond": "C2=O3", "length_angstrom": 1.214}
{"bond": "C2-C4", "length_angstrom": 1.501}
{"bond": "C4:C5", "length_angstrom": 1.394}
{"bond": "C5:C6", "length_angstrom": 1.393}
{"bond": "C6:C7", "length_angstrom": 1.388}
{"bond": "C7:C8", "length_angstrom": 1.394}
{"bond": "C8:C9", "length_angstrom": 1.391}
{"bond": "C9-C10", "length_angstrom": 1.506}
{"bond": "C10-N11", "length_angstrom": 1.460}
{"bond": "N11-C12", "length_angstrom": 1.452}
{"bond": "N11-C13", "length_angstrom": 1.456}
{"bond": "C13-C14", "length_angstrom": 1.505}
{"bond": "C14:N15", "length_angstrom": 1.336}
{"bond": "N15:C16", "length_angstrom": 1.336}
{"bond": "C16:C17", "length_angstrom": 1.384}
{"bond": "C17:C18", "length_angstrom": 1.388}
{"bond": "C18:N19", "length_angstrom": 1.331}
{"bond": "C10-C20", "length_angstrom": 1.551}
{"bond": "C20-S21", "length_angstrom": 1.821}
{"bond": "C9:C4", "length_angstrom": 1.394}
{"bond": "N19:C14", "length_angstrom": 1.339}
{"bond": "S21-C8", "length_angstrom": 1.754}

{"angle": "C1-C2-O3", "value_degrees": 122.5}
{"angle": "C1-C2-C4", "value_degrees": 116.7}
{"angle": "O3-C2-C4", "value_degrees": 120.8}
{"angle": "C2-C4-C5", "value_degrees": 121.1}
{"angle": "C2-C4-C9", "value_degrees": 119.8}
{"angle": "C5-C4-C9", "value_degrees": 119.1}
{"angle": "C4-C5-C6", "value_degrees": 120.4}
{"angle": "C5-C6-C7", "value_degrees": 120.8}
{"angle": "C6-C7-C8", "value_degrees": 118.6}
{"angle": "C7-C8-C9", "value_degrees": 121.1}
{"angle": "C7-C8-S21", "value_degrees": 125.0}
{"angle": "C9-C8-S21", "value_degrees": 113.8}
{"angle": "C8-C9-C10", "value_degrees": 115.1}
{"angle": "C8-C9-C4", "value_degrees": 120.0}